Enthalpies of isomers (calculated, gas phase, 298.15 K):

C13H15ClO (±0.011 eV)

isomer: relative enthalpy (eV)
O=C[C@@H]1CC[C@H](c2ccc(Cl)cc2)CC1: 0.008
O=C[C@@H]1CC[C@@H](c2ccc(Cl)cc2)CC1: 0.000

C8H9ClN2O (±0.01 eV)

Nc1ccc(C/C(Cl)=N\O)cc1: 0.100
Nc1ccc(C/C(Cl)=N/O)cc1: 0.000

C7H12O5 (±0.01 eV)

CO[C@](O)(C[C@H]1CO1)OC(C)=O: 0.010
CO[C@](O)(C[C@@H]1CO1)OC(C)=O: 0.000

C9H16O2S (±0.01 eV)

CSCC(=O)/C=C(/O)C(C)(C)C: 0.629
CSCC(=O)/C=C(\O)C(C)(C)C: 0.000

C4H7NO3Si (±0.008 eV)

O=C1NC(=O)[C@H]([SiH3])[C@H]1O: 0.063
O=C1NC(=O)[C@@H](O)[C@H]1[SiH3]: 0.000

C11H20N6O3 (±0.013 eV)

CC(C)[C@H]1[C@@H](N)[C@@H](NN)OCN1C(=O)Nc1ccno1: 0.028
CC(C)[C@H]1[C@H](N)[C@@H](NN)OCN1C(=O)Nc1ccno1: 0.026
CC(C)[C@H]1[C@H](N)[C@H](NN)OCN1C(=O)Nc1ccno1: 0.017
CC(C)[C@H]1[C@@H](N)[C@H](NN)OCN1C(=O)Nc1ccno1: 0.000

C10H13N3S (±0.03 eV)

CCc1nncc2c(N(C)C)scc12: 1.446
C=CCS[C@H]1C[C@@H](C)C(C#N)(C#N)N1: 1.401
c1cnc(C[C@H]2CCC[C@H]3S[C@@H]23)nn1: 1.373
c1nnc2c(n1)C[C@H]1SCCC[C@@H]1C2: 0.449
C[C@H]1Nc2ncc(S)nc2[C@H]2CC[C@@H]12: 0.295
CCc1ncc(N(C)C)c2ncsc12: 0.030
c1cnc2c(n1)CC[C@H]1CSCN[C@@H]21: 0.000

C16H27N3O4S (±0.015 eV)

CS[C@H]1CC[C@H](OCOc2cnno2)[C@H]2CCC[C@](C)(CO)[C@@]12N: 0.397
CS[C@H]1CC[C@H](OCOc2cnno2)[C@H]2CCC[C@](C)(CO)[C@]12N: 0.074
CS[C@H]1CC[C@H](OCOc2cnno2)[C@H]2CCC[C@@](C)(CO)[C@@]12N: 0.032
CS[C@H]1CC[C@H](OCOc2cnno2)[C@H]2CCC[C@@](C)(CO)[C@]12N: 0.000